Torsional energies, calculated (isolated molecules, the rest relaxed at each angle, atoms numbered as in the SMILES, hydrogens last, machine-learned potential, ±0.004 eV)

C[S@@](=O)C1=C[C@@H]([N+](=O)[O-])C1:

| C1-S2-C4-C5 angle (degrees) | energy (eV) |
| --- | --- |
| 0 | 0.066 |
| 30 | 0.057 |
| 60 | 0.078 |
| 90 | 0.056 |
| 120 | 0.047 |
| 150 | 0.095 |
| 180 | 0.162 |
| 210 | 0.067 |
| 240 | 0.004 |
| 270 | 0.045 |
| 300 | 0.140 |
| 330 | 0.121 |

CSSCCl:

| C1-S2-S3-C4 angle (degrees) | energy (eV) |
| --- | --- |
| 0 | 0.551 |
| 30 | 0.358 |
| 60 | 0.091 |
| 90 | 0.000 |
| 120 | 0.102 |
| 150 | 0.255 |
| 180 | 0.314 |
| 210 | 0.255 |
| 240 | 0.102 |
| 270 | 0.000 |
| 300 | 0.091 |
| 330 | 0.358 |

N[C@@H]1CCO1:

| H6-N1-C2-C3 angle (degrees) | energy (eV) |
| --- | --- |
| 0 | 0.174 |
| 30 | 0.146 |
| 60 | 0.202 |
| 90 | 0.296 |
| 120 | 0.233 |
| 150 | 0.064 |
| 180 | 0.000 |
| 210 | 0.083 |
| 240 | 0.215 |
| 270 | 0.214 |
| 300 | 0.209 |
| 330 | 0.216 |

C[S@@](=O)c1cc(-c2ccco2)n[nH]1:

| C5-C6-C7-C8 angle (degrees) | energy (eV) |
| --- | --- |
| 0 | 0.077 |
| 30 | 0.095 |
| 60 | 0.153 |
| 90 | 0.187 |
| 120 | 0.115 |
| 150 | 0.030 |
| 180 | 0.000 |
| 210 | 0.032 |
| 240 | 0.119 |
| 270 | 0.193 |
| 300 | 0.156 |
| 330 | 0.097 |

N#CCC[N+](=O)[O-]:

| C2-C3-C4-N5 angle (degrees) | energy (eV) |
| --- | --- |
| 0 | 0.271 |
| 30 | 0.156 |
| 60 | 0.028 |
| 90 | 0.059 |
| 120 | 0.121 |
| 150 | 0.062 |
| 180 | 0.000 |
| 210 | 0.062 |
| 240 | 0.121 |
| 270 | 0.059 |
| 300 | 0.028 |
| 330 | 0.156 |